Calculated proton affinities (isolated molecules, 298.15 K, machine-learned potential, ±0.02 eV)

O=CC1C=CC(C2CCC2)C=C1

| ion formed | atom | proton affinity (eV) |
| --- | --- | --- |
| [OH+]=CC1C=CC(C2CCC2)C=C1 | O | 8.583 |

O=CC1C=CC(Cl)C=C1

| ion formed | atom | proton affinity (eV) |
| --- | --- | --- |
| [OH+]=CC1C=CC(Cl)C=C1 | O | 8.391 |